**Bond dissociation enthalpies (calculated, gas phase, 298.15 K, some bonds left out, machine-learned potential, ±2 kJ/mol)**

**c1cc2c([nH]1)NCNC2**

bond: radicals formed, bond dissociation enthalpy (kJ/mol)
C-H: [c]1c[nH]c2c1CNCN2 + [H], 497
C-H: [c]1cc2c([nH]1)NCNC2 + [H], 497
N-H: c1cc2c([nH]1)NC[N]C2 + [H], 400
C-H: [CH]1NCc2cc[nH]c2N1 + [H], 385
C-H: [CH]1NCNc2[nH]ccc21 + [H], 347
N-H: C1=CC2=C([N]1)NCNC2 + [H], 321
N-H: c1cc2c([nH]1)[N]CNC2 + [H], 311

**N#CCCC(N)=O**

C-C: [C]#N + [CH2]CC(N)=O, 507
N-H: N#CCCC([NH])=O + [H], 474
C-N: N#CCC[C]=O + [NH2], 418
C-H: N#CC[CH]C(N)=O + [H], 402
C-H: N#C[CH]CC(N)=O + [H], 391
C-C: [CH2]CC#N + N[C]=O, 370
C-C: [CH2]C#N + [CH2]C(N)=O, 335

**CC(=O)CS(=O)(=O)NCO**

O-H: CC(=O)CS(=O)(=O)NC[O] + [H], 451
N-H: CC(=O)CS(=O)(=O)[N]CO + [H], 450
C-H: CC(=O)[CH]S(=O)(=O)NCO + [H], 425
C-H: CC(=O)CS(=O)(=O)N[CH]O + [H], 408
C-H: [CH2]C(=O)CS(=O)(=O)NCO + [H], 403
C-O: [CH2]NS(=O)(=O)CC(C)=O + [OH], 401
C-N: CC(=O)CS([NH])(=O)=O + [CH2]O, 395
C-C: [CH3] + O=[C]CS(=O)(=O)NCO, 369
C-C: C[C]=O + [CH2]S(=O)(=O)NCO, 357
N-S: CC(=O)C[S](=O)=O + [NH]CO, 331
C-S: [CH2]C(C)=O + O=[S](=O)NCO, 295

**C#CC(O)C(=O)OCCO**

C-H: [C]#CC(O)C(=O)OCCO + [H], 558
O-H: C#CC([O])C(=O)OCCO + [H], 467
O-H: C#CC(O)C(=O)OCC[O] + [H], 450
C-C: [C]#C + O=C([CH]O)OCCO, 442
C-O: C#CC(O)[C]=O + [O]CCO, 426
C-H: C#CC(O)C(=O)O[CH]CO + [H], 419
C-O: C#CC(O)C(=O)OC[CH2] + [OH], 401
C-H: C#CC(O)C(=O)OC[CH]O + [H], 386
C-C: C#CC(O)C(=O)O[CH2] + [CH2]O, 370
C-O: C#C[CH]C(=O)OCCO + [OH], 329
C-C: C#C[CH]O + O=[C]OCCO, 319
C-H: C#C[C](O)C(=O)OCCO + [H], 318

**CCC(=O)C1CCCS1**

C-H: [CH2]CC(=O)C1CCCS1 + [H], 426
C-H: CCC(=O)C1[CH]CCS1 + [H], 414
C-H: CCC(=O)C1C[CH]CS1 + [H], 412
C-H: CCC(=O)C1CC[CH]S1 + [H], 386
C-H: C[CH]C(=O)C1CCCS1 + [H], 382
C-C: [CH2]C + O=[C]C1CCCS1, 357
C-C: [CH3] + [CH2]C(=O)C1CCCS1, 354
C-H: CCC(=O)[C]1CCCS1 + [H], 338
C-C: CC[C]=O + [CH]1CCCS1, 317

**C=C(O)CCC**

C-H: [CH]=C(O)CCC + [H], 474
C-O: C=[C]CCC + [OH], 458
C-C: C=[C]O + [CH2]CC, 426
C-H: [CH2]CCC(=C)O + [H], 424
C-H: C=C(O)C[CH]C + [H], 416
C-C: [CH2]CC(=C)O + [CH3], 377
C-H: C=C(O)[CH]CC + [H], 371
O-H: C=C([O])CCC + [H], 354
C-C: [CH2]C(=C)O + [CH2]C, 322